Deprotonation enthalpy by substituent, computed (isolated molecules, 298.15 K, ±2 kJ/mol):

substituent,molecule,product,deprotonation enthalpy (kJ/mol)
methylsulfonyl,CS(=O)(=O)CNC(=O)c1ccccc1,CS(=O)(=O)C[N-]C(=O)c1ccccc1,1408
cyano,N#CCNC(=O)c1ccccc1,N#CC[N-]C(=O)c1ccccc1,1412
nitro,O=C(NC[N+](=O)[O-])c1ccccc1,O=C([N-]C[N+](=O)[O-])c1ccccc1,1416
trifluoromethyl,O=C(NCC(F)(F)F)c1ccccc1,O=C([N-]CC(F)(F)F)c1ccccc1,1428
mercapto,O=C(NCS)c1ccccc1,O=C([N-]CS)c1ccccc1,1443